Conformers of COC(=O)c1ccc2ccc(C#N)nc2c1 (computed, gas phase, atoms numbered as in the SMILES, hydrogens last, machine-learned potential, ±0.1 kcal/mol):

conformer: shape | energy above the lowest (kcal/mol)
1: C1-O2-C3-O4 0°; O2-C3-C5-C6 -180° | 0.00
2: C1-O2-C3-O4 0°; O2-C3-C5-C6 0° | 0.59